## Enthalpies of isomers (computed, gas phase, 298.15 K)

### C8H13FO (±0.2 kcal/mol)

isomer,ΔH relative to the lowest isomer listed (kcal/mol)
C=C[C@@H](F)OC/C=C/CC,0.0
C=C[C@@H](F)OC/C=C\CC,1.0

### C4H8BNO5S (±0.2 kcal/mol)

isomer,ΔH relative to the lowest isomer listed (kcal/mol)
CS(=O)(=O)/C=N\C(=O)CB(O)O,0.0
CS(=O)(=O)/C=N/C(=O)CB(O)O,1.1

### C11H20BN3O3S (±0.8 kcal/mol)

isomer,ΔH relative to the lowest isomer listed (kcal/mol)
NC(=O)N1CCC[C@@H]2[C@@H]3CCS[C@@H](B(O)O)[C@@H]3N[C@@H]21,0.0
C[C@@H]1N[C@H](CCCc2nc(B(O)O)ns2)CC[C@H]1O,14.7